# Bond strengths, calculated (gas phase, 298.15 K, some bonds left out, from a machine-learned potential, ±0.5 kcal/mol)

## OCc1ccnc(Cl)n1

bond,radicals formed,bond dissociation enthalpy (kcal/mol)
C-H,OCc1[c]cnc(Cl)n1 + [H],115.6
C-H,OCc1c[c]nc(Cl)n1 + [H],108.3
O-H,[O]Cc1ccnc(Cl)n1 + [H],106.3
C-C,[CH2]O + Clc1n[c]ccn1,98.0
C-Cl,OCc1ccn[c]n1 + [Cl],93.6
C-O,[OH] + [CH2]c1ccnc(Cl)n1,84.7
C-H,O[CH]c1ccnc(Cl)n1 + [H],78.4

## O=C(O)c1cc(S)nc(C(=O)O)c1

bond,radicals formed,bond dissociation enthalpy (kcal/mol)
C-H,O=C(O)c1[c]c(C(=O)O)nc(S)c1 + [H],117.9
C-H,O=C(O)c1[c]c(S)nc(C(=O)O)c1 + [H],116.1
O-H,[O]C(=O)c1cc(C(=O)O)cc(S)n1 + [H],112.0
C-O,O=[C]c1cc(C(=O)O)cc(S)n1 + [OH],112.0
O-H,[O]C(=O)c1cc(S)nc(C(=O)O)c1 + [H],111.5
C-O,O=[C]c1cc(S)nc(C(=O)O)c1 + [OH],111.0
C-C,O=[C]O + O=C(O)c1c[c]cc(S)n1,104.2
C-C,O=C(O)c1c[c]nc(S)c1 + O=[C]O,101.8
S-H,O=C(O)c1cc([S])nc(C(=O)O)c1 + [H],86.5
C-S,O=C(O)c1c[c]nc(C(=O)O)c1 + [SH],86.3

## C=CC=C(CCO)C(=O)Cl

bond,radicals formed,bond dissociation enthalpy (kcal/mol)
C-C,[CH]=C + [CH]=C(CCO)C(=O)Cl,118.0
C-H,[CH]=CC=C(CCO)C(=O)Cl + [H],112.4
O-H,C=CC=C(CC[O])C(=O)Cl + [H],105.5
C-C,C=CC=[C]C(=O)Cl + [CH2]CO,103.9
C-H,C=C[C]=C(CCO)C(=O)Cl + [H],102.9
C-C,C=CC=[C]CCO + O=[C]Cl,97.3
C-H,C=[C]C=C(CCO)C(=O)Cl + [H],96.9
C-O,[CH2]CC(=CC=C)C(=O)Cl + [OH],95.8
C-H,C=CC=C(C[CH]O)C(=O)Cl + [H],95.4
C-H,C=CC=C([CH]CO)C(=O)Cl + [H],90.2
C-Cl,C=CC=C([C]=O)CCO + [Cl],83.1
C-C,[CH2]C(=CC=C)C(=O)Cl + [CH2]O,72.4

## CS(=O)(=O)c1cscc1[N+](=O)[O-]

bond,radicals formed,bond dissociation enthalpy (kcal/mol)
C-H,CS(=O)(=O)c1cs[c]c1[N+](=O)[O-] + [H],120.5
C-H,CS(=O)(=O)c1[c]scc1[N+](=O)[O-] + [H],120.5
C-H,[CH2]S(=O)(=O)c1cscc1[N+](=O)[O-] + [H],104.2
C-S,C[S](=O)=O + O=[N+]([O-])c1[c]csc1,82.4
C-S,[CH3] + O=[N+]([O-])c1cscc1[S](=O)=O,73.6
C-N,CS(=O)(=O)c1[c]csc1 + O=[N+][O-],71.0

## CC(C)C1CCCC(C#N)N1

bond,radicals formed,bond dissociation enthalpy (kcal/mol)
C-C,CC(C)C1CCC[CH]N1 + [C]#N,113.2
C-H,CC(C)C1CC[CH]C(C#N)N1 + [H],101.6
C-H,[CH2]C(C)C1CCCC(C#N)N1 + [H],100.9
C-H,CC(C)C1[CH]CCC(C#N)N1 + [H],100.6
C-H,CC(C)C1C[CH]CC(C#N)N1 + [H],99.4
C-H,C[C](C)C1CCCC(C#N)N1 + [H],97.4
N-H,CC(C)C1CCCC(C#N)[N]1 + [H],96.8
C-H,CC(C)[C]1CCCC(C#N)N1 + [H],93.0
C-C,[CH3] + C[CH]C1CCCC(C#N)N1,88.5
C-H,CC(C)C1CCC[C](C#N)N1 + [H],83.0
C-C,C[CH]C + N#CC1CCC[CH]N1,82.1

## O=CC(=O)Oc1ccccc1

bond,radicals formed,bond dissociation enthalpy (kcal/mol)
C-H,O=CC(=O)Oc1[c]cccc1 + [H],113.6
C-H,O=CC(=O)Oc1cc[c]cc1 + [H],113.5
C-H,O=CC(=O)Oc1c[c]ccc1 + [H],113.1
C-H,O=[C]C(=O)Oc1ccccc1 + [H],89.8
C-O,O=[C]C=O + [O]c1ccccc1,72.0